Tautomeric equilibria, calculated (isolated molecules, 298.15 K, ±2 kJ/mol):

tautomer A          tautomer B          ΔH (A to B) (kJ/mol)  ΔG (A to B) (kJ/mol)
CC(=O)OCCC(C)C(C)C  C=C(O)OCCC(C)C(C)C  106                   108